Enthalpies of homolysis, calculated (isolated molecules, 298.15 K, from a machine-learned potential, ±0.5 kcal/mol)

**NC(=O)c1cc(N)on1**

bond	radicals formed	enthalpy of homolysis (kcal/mol)
C-H	NC(=O)c1[c]c(N)on1 + [H]	123.6
N-H	[NH]C(=O)c1cc(N)on1 + [H]	115.9
C-N	NC(=O)c1c[c]on1 + [NH2]	113.7
C-C	N[C]=O + Nc1c[c]no1	105.7
C-N	[NH2] + Nc1cc([C]=O)no1	103.6
N-H	[NH]c1cc(C(N)=O)no1 + [H]	88.2

**c1nncc2c1CN2**

bond	radicals formed	enthalpy of homolysis (kcal/mol)
C-H	[c]1nncc2c1CN2 + [H]	109.1
C-H	[c]1nncc2c1NC2 + [H]	108.5
C-H	[CH]1Nc2cnncc21 + [H]	93.2
N-H	c1nncc2c1C[N]2 + [H]	92.5

**Cc1cnccc1CO**

bond	radicals formed	enthalpy of homolysis (kcal/mol)
C-H	Cc1cnc[c]c1CO + [H]	112.8
C-H	Cc1cn[c]cc1CO + [H]	107.4
C-H	Cc1[c]nccc1CO + [H]	107.1
O-H	Cc1cnccc1C[O] + [H]	104.9
C-C	[CH3] + OCc1[c]cncc1	103.8
C-C	Cc1[c]ccnc1 + [CH2]O	98.3
C-H	[CH2]c1cnccc1CO + [H]	90.0
C-H	Cc1cnccc1[CH]O + [H]	82.5
C-O	[CH2]c1ccncc1C + [OH]	81.4

**SN1CCC(C2CC2)C1**

bond	radicals formed	enthalpy of homolysis (kcal/mol)
C-H	SN1CCC(C2[CH]C2)C1 + [H]	108.8
C-H	SN1CCC([C]2CC2)C1 + [H]	106.5
C-H	SN1C[CH]C(C2CC2)C1 + [H]	97.7
C-C	SN1C[CH]CC1 + [CH]1CC1	96.4
C-H	SN1CC[C](C2CC2)C1 + [H]	94.3
C-H	SN1[CH]C(C2CC2)CC1 + [H]	91.7
C-H	SN1[CH]CC(C2CC2)C1 + [H]	91.7
S-H	[S]N1CCC(C2CC2)C1 + [H]	68.3
N-S	[SH] + C1CC(C2CC2)C[N]1	59.8

**NC1CNC(=O)C1**

bond	radicals formed	enthalpy of homolysis (kcal/mol)
N-H	NC1C[N]C(=O)C1 + [H]	107.9
N-H	[NH]C1CNC(=O)C1 + [H]	100.4
C-H	NC1[CH]C(=O)NC1 + [H]	96.2
C-H	NC1[CH]NC(=O)C1 + [H]	93.1
C-H	N[C]1CNC(=O)C1 + [H]	91.3
C-N	[NH2] + O=C1C[CH]CN1	84.7

**c1nc2cnnnc2o1**

bond	radicals formed	enthalpy of homolysis (kcal/mol)
C-H	[c]1nc2cnnnc2o1 + [H]	119.1
C-H	[c]1nnnc2ocnc12 + [H]	109.0

**CCCOS(=O)(=O)OC**

bond	radicals formed	enthalpy of homolysis (kcal/mol)
C-H	[CH2]CCOS(=O)(=O)OC + [H]	102.1
C-H	[CH2]OS(=O)(=O)OCCC + [H]	101.3
C-H	CC[CH]OS(=O)(=O)OC + [H]	99.9
C-H	C[CH]COS(=O)(=O)OC + [H]	99.8
C-C	[CH2]C + [CH2]OS(=O)(=O)OC	92.0
C-C	[CH3] + [CH2]COS(=O)(=O)OC	91.8
C-O	[CH2]CC + COS([O])(=O)=O	90.6
C-O	CCCOS([O])(=O)=O + [CH3]	87.6
O-S	CCC[O] + CO[S](=O)=O	85.7
O-S	CCCO[S](=O)=O + C[O]	85.1

**CC(=O)NC1C=C1**

bond	radicals formed	enthalpy of homolysis (kcal/mol)
C-H	CC(=O)NC1[C]=C1 + [H]	104.5
N-H	CC(=O)[N]C1C=C1 + [H]	101.4
C-H	CC(=O)N[C]1C=C1 + [H]	99.3
C-H	[CH2]C(=O)NC1C=C1 + [H]	98.4
C-N	CC([NH])=O + [CH]1C=C1	97.9
C-N	C[C]=O + [NH]C1C=C1	90.6
C-C	[CH3] + O=[C]NC1C=C1	87.3